Conformers, computed (gas phase, atoms numbered as in the SMILES, hydrogens last, machine-learned potential, ±0.4 kJ/mol):

CC(C)/C=C/C=C/C=C/N

conformer  shape                                                                      ΔE (kJ/mol)
1          C1-C2-C4-C5 -119°; C4-C5-C6-C7 180°; C6-C7-C8-C9 180°; C8-C9-N10-H24 18°   0.0
2          C1-C2-C4-C5 -3°; C4-C5-C6-C7 179°; C6-C7-C8-C9 179°; C8-C9-N10-H24 151°    1.4
3          C1-C2-C4-C5 117°; C4-C5-C6-C7 30°; C6-C7-C8-C9 -179°; C8-C9-N10-H24 19°    13.0
4          C1-C2-C4-C5 116°; C4-C5-C6-C7 179°; C6-C7-C8-C9 -29°; C8-C9-N10-H24 -155°  14.1
5          C1-C2-C4-C5 -119°; C4-C5-C6-C7 32°; C6-C7-C8-C9 32°; C8-C9-N10-H24 -146°   24.3

CC(C)/C=C/C=C/C=C\N

conformer  shape                                                                      ΔE (kJ/mol)
1          C1-C2-C4-C5 119°; C4-C5-C6-C7 -179°; C6-C7-C8-C9 -178°; C8-C9-N10-H24 23°  0.0
2          C1-C2-C4-C5 -3°; C4-C5-C6-C7 179°; C6-C7-C8-C9 178°; C8-C9-N10-H24 -22°    1.3
3          C1-C2-C4-C5 -1°; C4-C5-C6-C7 -177°; C6-C7-C8-C9 28°; C8-C9-N10-H24 153°    6.3
4          C1-C2-C4-C5 121°; C4-C5-C6-C7 -177°; C6-C7-C8-C9 33°; C8-C9-N10-H24 -15°   12.5
5          C1-C2-C4-C5 123°; C4-C5-C6-C7 33°; C6-C7-C8-C9 -178°; C8-C9-N10-H24 154°   14.4

CC(C)/C=C/C=C\C=C\N

conformer  shape                                                                       ΔE (kJ/mol)
1          C1-C2-C4-C5 -118°; C4-C5-C6-C7 179°; C6-C7-C8-C9 180°; C8-C9-N10-H24 -19°   0.0
2          C1-C2-C4-C5 121°; C4-C5-C6-C7 178°; C6-C7-C8-C9 -180°; C8-C9-N10-H24 -151°  1.2
3          C1-C2-C4-C5 119°; C4-C5-C6-C7 40°; C6-C7-C8-C9 -177°; C8-C9-N10-H24 152°    12.6
4          C1-C2-C4-C5 -3°; C4-C5-C6-C7 -173°; C6-C7-C8-C9 38°; C8-C9-N10-H24 -16°     14.1
5          C1-C2-C4-C5 117°; C4-C5-C6-C7 -174°; C6-C7-C8-C9 39°; C8-C9-N10-H24 22°     14.7

CC(C)/C=C/C=C/C=C/S

conformer  shape                                                                        ΔE (kJ/mol)
1          C1-C2-C4-C5 -119°; C4-C5-C6-C7 180°; C6-C7-C8-C9 180°; C8-C9-S10-H24 0°      0.0
2          C1-C2-C4-C5 -3°; C4-C5-C6-C7 179°; C6-C7-C8-C9 179°; C8-C9-S10-H24 -1°       1.2
3          C1-C2-C4-C5 119°; C4-C5-C6-C7 -180°; C6-C7-C8-C9 -180°; C8-C9-S10-H24 -179°  1.3
4          C1-C2-C4-C5 118°; C4-C5-C6-C7 29°; C6-C7-C8-C9 -179°; C8-C9-S10-H24 -1°      13.0
5          C1-C2-C4-C5 -116°; C4-C5-C6-C7 -179°; C6-C7-C8-C9 29°; C8-C9-S10-H24 4°      13.2

CC(C)/C=C/C=C\C=C\S

conformer  shape                                                                      ΔE (kJ/mol)
1          C1-C2-C4-C5 118°; C4-C5-C6-C7 -180°; C6-C7-C8-C9 180°; C8-C9-S10-H24 0°    0.0
2          C1-C2-C4-C5 -3°; C4-C5-C6-C7 178°; C6-C7-C8-C9 -180°; C8-C9-S10-H24 0°     1.0
3          C1-C2-C4-C5 119°; C4-C5-C6-C7 180°; C6-C7-C8-C9 180°; C8-C9-S10-H24 179°   1.1
4          C1-C2-C4-C5 122°; C4-C5-C6-C7 180°; C6-C7-C8-C9 -179°; C8-C9-S10-H24 175°  2.1

CC(C)/C=C/C=C/C=C/[SiH3]

conformer  shape                                                    ΔE (kJ/mol)
1          C1-C2-C4-C5 -119°; C4-C5-C6-C7 -180°; C6-C7-C8-C9 -180°  0.0
2          C1-C2-C4-C5 3°; C4-C5-C6-C7 -179°; C6-C7-C8-C9 -179°     1.2
3          C1-C2-C4-C5 -119°; C4-C5-C6-C7 -28°; C6-C7-C8-C9 180°    13.1
4          C1-C2-C4-C5 124°; C4-C5-C6-C7 -29°; C6-C7-C8-C9 -180°    14.5